# Isomers, computed (gas phase, 298.15 K)

## C15H24N4S (±0.013 eV)

isomer: ΔH relative to the lowest isomer listed (eV)
CN([C@H]1CCc2snnc21)[C@H]1CCC[C@H]2CCCN[C@H]21: 0.000
CN([C@H]1CCC[C@@H]2CCCN[C@H]21)[C@@H]1CCc2snnc21: 0.049
CN([C@H]1CCC[C@H]2CCCN[C@@H]21)[C@@H]1CCc2snnc21: 0.075
CN([C@H]1CCC[C@@H]2CCCN[C@@H]21)[C@@H]1CCc2snnc21: 0.112

## C7H5ClF3NO (±0.02 eV)

Nc1ccc(Cl)cc1OC(F)(F)F: 0.000
Nc1ccc(Cl)c(OC(F)(F)F)c1: 0.083
FC(F)(F)Oc1ncccc1CCl: 0.125

## C11H9F3O (±0.011 eV)

FC(F)(F)/C=C/c1cccc([C@H]2CO2)c1: 0.000
FC(F)(F)/C=C\c1cccc([C@H]2CO2)c1: 0.172

## C8H13N5O2 (±0.011 eV)

CCO/C=C\NCn1nnc(CC=O)n1: 0.000
CCO/C=C/NCn1nnc(CC=O)n1: 0.131

## C6H8ClNO4 (±0.01 eV)

CC(=O)O/C=N\OC(=O)CCCl: 0.000
CC(=O)O/C=N/OC(=O)CCCl: 0.053

## C14H23N3S (±0.012 eV)

c1n[nH]cc1C[C@]12CCCCNC[C@H]1CCCS2: 0.000
c1n[nH]cc1C[C@]12CCCCNC[C@@H]1CCCS2: 0.046